# Electron affinities of radicals, calculated (isolated molecules, 298.15 K, ±0.018 eV)

| radical | anion | electron affinity (eV) |
| --- | --- | --- |
| CO[CH]C#N | CO[CH-]C#N | 1.125 |
| COCB([O])O | COCB([O-])O | 3.068 |